**Conformers of C=C[C@H](OC(=O)CC(C)C)P(C)C, calculated (gas phase, atoms numbered as in the SMILES, hydrogens last, ±0.4 kJ/mol)**

| conformer | shape | energy above the lowest (kJ/mol) |
| --- | --- | --- |
| 1 | C1-C2-C3-O4 3°; C2-C3-O4-C5 130°; C3-O4-C5-O6 1°; O4-C5-C7-C8 116°; C5-C7-C8-C9 176° | 0.00 |
| 2 | C1-C2-C3-O4 5°; C2-C3-O4-C5 133°; C3-O4-C5-O6 1°; O4-C5-C7-C8 66°; C5-C7-C8-C9 -179° | 0.64 |
| 3 | C1-C2-C3-O4 7°; C2-C3-O4-C5 93°; C3-O4-C5-O6 4°; O4-C5-C7-C8 -112°; C5-C7-C8-C9 57° | 5.66 |
| 4 | C1-C2-C3-O4 5°; C2-C3-O4-C5 131°; C3-O4-C5-O6 7°; O4-C5-C7-C8 -94°; C5-C7-C8-C9 -57° | 6.28 |
| 5 | C1-C2-C3-O4 16°; C2-C3-O4-C5 92°; C3-O4-C5-O6 1°; O4-C5-C7-C8 69°; C5-C7-C8-C9 -177° | 7.87 |